Calculated dissociation curves (gas phase, molecules kept rigid in the shapes that they have in contact, zero with the same shapes far apart, machine-learned potential, ±0.004 eV):

**CC(=O)C(C)=O and C1CCOC1 (tetrahydrofuran), C···O**

distance (Å): energy (eV)
2.33: -0.141
2.53: -0.290
2.73: -0.323
2.93: -0.304
3.13: -0.266
3.43: -0.203
3.73: -0.150
4.23: -0.089
4.73: -0.053
5.73: -0.021
6.73: -0.010
8.73: -0.003

**C#CCCC=C and CCO (ethanol), C···H**

2.03: -0.127
2.23: -0.194
2.43: -0.209
2.63: -0.200
2.83: -0.181
3.13: -0.147
3.43: -0.115
3.93: -0.075
4.43: -0.049
5.43: -0.021
6.43: -0.009
8.43: -0.003

**OC/C=C/Cl and CN (methylamine), H···N**

1.49: -0.140
1.69: -0.342
1.89: -0.386
2.09: -0.362
2.29: -0.315
2.59: -0.241
2.89: -0.178
3.39: -0.108
3.89: -0.067
4.89: -0.030
5.89: -0.014
7.89: -0.004

**C=C (ethylene) and BrBr (bromine), C···Br**

2.65: -0.074
2.85: -0.150
3.05: -0.168
3.25: -0.159
3.45: -0.138
3.75: -0.103
4.05: -0.074
4.55: -0.042
5.05: -0.024
6.05: -0.008
7.05: -0.002
9.05: -0.001

**C#CCCC#N and CCl (chloromethane), C···Cl**

3.20: -0.111
3.40: -0.176
3.60: -0.191
3.80: -0.183
4.00: -0.164
4.30: -0.132
4.60: -0.103
5.10: -0.067
5.60: -0.044
6.60: -0.021
7.60: -0.012
9.60: -0.005

**C#CC(Cl)Cl and COC=O (methyl formate), C···O**

2.75: -0.058
2.95: -0.151
3.15: -0.171
3.35: -0.160
3.55: -0.139
3.85: -0.106
4.15: -0.078
4.65: -0.048
5.15: -0.031
6.15: -0.015
7.15: -0.008
9.15: -0.003